Calculated reaction energies (isolated molecules, 298.15 K, from a machine-learned potential, ±3 kJ/mol)

reaction	ΔH (kJ/mol)	ΔG (kJ/mol)
COCC(=O)C=CCC(C)(C)C + hydroxylamine, NO -> COCC(C=CCC(C)(C)C)=NO + water, O	-52.8	-46.1